Molecules in contact, computed (isolated molecules, best geometry found, against the relaxed molecules far apart, machine-learned potential, ±0.1 kcal/mol):

{"pair": "C=C[C@@H]1C[C@@H]1O with CC", "interaction_energy_kcal_per_mol": -2.4, "closest_contact": "H···H 2.17 Å"}
{"pair": "C#CCSSC with CC(C)=O", "interaction_energy_kcal_per_mol": -4.6, "closest_contact": "H···O 2.34 Å"}
{"pair": "C[S@@](=O)CO with Fc1ccccc1", "interaction_energy_kcal_per_mol": -4.6, "closest_contact": "O···H 2.38 Å"}
{"pair": "NC[C@@H]1CS1 with Nc1ccccc1", "interaction_energy_kcal_per_mol": -6.1, "closest_contact": "N···H 2.16 Å"}
{"pair": "NC(=O)O with Cc1ccccc1", "interaction_energy_kcal_per_mol": -6.1, "closest_contact": "H···C 2.37 Å"}
{"pair": "OCCO with OCCO", "interaction_energy_kcal_per_mol": -10.3, "closest_contact": "H···O 1.90 Å"}